# Computed electron affinities of radicals (gas phase, 298.15 K, ±0.6 kcal/mol)

| radical | anion | electron affinity (kcal/mol) |
| --- | --- | --- |
| CSc1cc(C(=O)OCN2CCCCC2)ccc1N[NH] | CSc1cc(C(=O)OCN2CCCCC2)ccc1N[NH-] | 33.3 |
| [CH2]C(=O)Nc1ncc2c(n1)CCCC2 | [CH2-]C(=O)Nc1ncc2c(n1)CCCC2 | 43.1 |
| CSc1cc(C(=O)OCN2CCCCC2)ccc1[N]N | CSc1cc(C(=O)OCN2CCCCC2)ccc1[N-]N | 48.6 |
| N#C[C]1CCC(=O)C([N+](=O)[O-])C1 | N#C[C-]1CCC(=O)C([N+](=O)[O-])C1 | 52.8 |
| O=C([CH]S)Nc1cccc(C(=O)O)c1 | O=C([CH-]S)Nc1cccc(C(=O)O)c1 | 54.3 |
| N#CC1C[CH]C(=O)C([N+](=O)[O-])C1 | N#CC1C[CH-]C(=O)C([N+](=O)[O-])C1 | 64.4 |
| CC(=O)[N]c1ncc2c(n1)CCCC2 | CC(=O)[N-]c1ncc2c(n1)CCCC2 | 65.6 |
| O=C(C[S])Nc1cccc(C(=O)O)c1 | O=C(C[S-])Nc1cccc(C(=O)O)c1 | 69.1 |
| O=C(CS)[N]c1cccc(C(=O)O)c1 | O=C(CS)[N-]c1cccc(C(=O)O)c1 | 75.6 |
| [O]C(=O)c1cccc(NC(=O)CS)c1 | O=C(CS)Nc1cccc(C(=O)[O-])c1 | 87.1 |